Calculated positions (nm) and forces (kJ/mol/nm, ±9), one bond to hydrogen stretched or pressed. Atoms in the order of the SMILES, hydrogens last

molecule	bond	relaxed length (nm)	length (nm)	force on H, away from its neighbour (kJ/mol/nm)	energy above the relaxed shape (kJ/mol)
COCCC[C@H](Cl)CO	C1–H10	0.1095	0.1424	-4066	91.3
C=C/C=C\[C@H](O)P(C)C	O6–H16	0.0961	0.1057	-3355	17.9
C#CC/C=C/O[C@H](C=C)[C@@H]1CO1	C10–H22	0.1085	0.1411	-4383	97.1

## COCCC[C@H](Cl)CO

22
positions, forces
C 0.0145 0.1083 -0.2905 2594 969 1339
O -0.0454 0.0293 -0.1906 427 404 -324
C 0.0380 -0.0782 -0.1525 3 -129 31
C -0.0333 -0.1602 -0.0471 -38 8 -9
C -0.0841 -0.0769 0.0701 18 -7 4
C 0.0201 0.0113 0.1357 -1 14 4
Cl 0.1579 -0.0883 0.1973 -6 -5 0
C -0.0363 0.0900 0.2522 8 5 -41
O 0.0570 0.1785 0.3094 23 -12 22
H 0.1387 0.1618 -0.2460 -3532 -1524 -1318
H 0.0323 0.0500 -0.3814 320 77 153
H -0.0536 0.1899 -0.3130 219 131 143
H 0.0611 -0.1405 -0.2396 7 14 6
H 0.1331 -0.0394 -0.1140 -15 51 -22
H -0.1184 -0.2108 -0.0929 5 -10 11
H 0.0353 -0.2372 -0.0115 1 5 -8
H -0.1631 -0.0105 0.0347 -5 4 8
H -0.1275 -0.1428 0.1456 1 5 -8
H 0.0649 0.0800 0.0643 -1 -1 -2
H -0.1181 0.1515 0.2148 -9 0 2
H -0.0766 0.0205 0.3265 -5 -13 15
H 0.1320 0.1259 0.3386 -13 14 -7

## C=C/C=C\[C@H](O)P(C)C

22
positions, forces
C -0.1877 -0.2353 -0.1760 -18 -20 -48
C -0.1052 -0.1804 -0.0860 30 16 35
C -0.1498 -0.0865 0.0156 6 -14 -3
C -0.0725 -0.0250 0.1067 -32 18 38
C 0.0751 -0.0355 0.1196 146 9 -35
O 0.1050 -0.0356 0.2592 3198 354 426
P 0.1709 0.1040 0.0394 -32 -16 3
C 0.0661 0.2485 0.0815 11 -7 28
C 0.1233 0.0804 -0.1360 -39 2 11
H -0.2930 -0.2106 -0.1776 -8 2 6
H -0.1518 -0.3054 -0.2499 -5 7 14
H -0.0003 -0.2071 -0.0883 -3 -1 1
H -0.2563 -0.0661 0.0173 10 3 3
H -0.1191 0.0414 0.1784 6 -4 -11
H 0.1118 -0.1274 0.0729 -6 -6 -14
H 0.2095 -0.0236 0.2694 -3312 -358 -412
H -0.0344 0.2403 0.0400 -8 -4 0
H 0.1135 0.3383 0.0424 2 14 -6
H 0.0599 0.2580 0.1899 2 -5 -20
H 0.1700 -0.0095 -0.1759 9 -14 -5
H 0.0150 0.0731 -0.1481 32 3 4
H 0.1598 0.1654 -0.1934 10 19 -18

## C#CC/C=C/O[C@H](C=C)[C@@H]1CO1

24
positions, forces
C 0.0189 -0.1752 -0.3640 -9 -12 28
C -0.0126 -0.2308 -0.2618 6 17 -26
C -0.0505 -0.2976 -0.1375 -11 -15 0
C -0.0315 -0.2140 -0.0139 19 29 5
C 0.0230 -0.0927 -0.0142 -29 -48 -13
O 0.0458 -0.0244 0.1015 42 76 -12
C 0.0506 0.1166 0.0858 -142 -159 355
C 0.1170 0.1778 0.2051 23 -18 10
C 0.1678 0.1088 0.3068 -5 -38 -18
C -0.0893 0.1708 0.0692 -2462 -307 2739
C -0.1451 0.1963 -0.0632 -211 -101 83
O -0.0963 0.3037 0.0182 63 -280 242
H 0.0464 -0.1276 -0.4548 2 4 -10
H -0.1552 -0.3280 -0.1449 7 5 0
H 0.0070 -0.3900 -0.1287 0 1 3
H -0.0631 -0.2573 0.0800 0 -1 5
H 0.0559 -0.0443 -0.1055 2 9 -11
H 0.1074 0.1422 -0.0046 -58 17 -23
H 0.1199 0.2860 0.2041 -5 23 -3
H 0.1647 0.0008 0.3081 -1 29 1
H 0.2135 0.1595 0.3905 0 10 -5
H -0.1764 0.1437 0.1768 2743 771 -3331
H -0.2524 0.1948 -0.0769 9 -2 -2
H -0.0853 0.1749 -0.1509 16 -14 -16